Isomers, computed (isolated molecules, 298.15 K, ±0.01 eV):

C10H13NOS

isomer: relative enthalpy (eV)
CC(C)c1cccc(S)c1/C=N/O: 0.001
CC(C)c1cccc(S)c1/C=N\O: 0.000

C6H9BO4

C=C[C@@H](O)/C=C\C(=O)B(O)O: 0.046
C=C[C@@H](O)/C=C/C(=O)B(O)O: 0.000